Bond lengths and angles (calculated, gas phase, atoms numbered as in the SMILES, hydrogens last):

O=C(O[C@@H](C(=O)c1ccccc1)C1CSCSC1)c1nnns1

bond     length (Å)
O1=C2    1.203
C2-O3    1.328
O3-C4    1.430
C4-C5    1.531
C5=O6    1.211
C5-C7    1.487
C7:C8    1.396
C8:C9    1.390
C9:C10   1.390
C10:C11  1.393
C11:C12  1.386
C4-C13   1.532
C13-C14  1.528
C14-S15  1.805
S15-C16  1.801
C16-S17  1.799
S17-C18  1.805
C2-C19   1.486
C19:N20  1.309
N20:N21  1.353
N21:N22  1.284
N22:S23  1.668
C12:C7   1.397
C18-C13  1.529
S23:C19  1.692

angle      value (degrees)
O1-C2-O3   126.0
O1-C2-C19  122.3
O3-C2-C19  111.7
C2-O3-C4   114.9
O3-C4-C5   109.2
O3-C4-C13  106.8
C5-C4-C13  112.0
C4-C5-O6   119.9
C4-C5-C7   118.0
O6-C5-C7   122.0
C5-C7-C8   122.8
C5-C7-C12  117.6
C8-C7-C12  119.6
C7-C8-C9   120.1

CC(=O)OCC(=S)[Si](C)(C)C

bond     length (Å)
C1-C2    1.496
C2=O3    1.202
C2-O4    1.354
O4-C5    1.418
C5-C6    1.504
C6=S7    1.624
C6-Si8   1.902
Si8-C9   1.870
Si8-C10  1.862
Si8-C11  1.860

angle        value (degrees)
C1-C2-O3     126.0
C1-C2-O4     110.7
O3-C2-O4     123.3
C2-O4-C5     114.9
O4-C5-C6     114.5
C5-C6-S7     122.7
C5-C6-Si8    118.9
S7-C6-Si8    118.3
C6-Si8-C9    109.1
C6-Si8-C10   107.4
C6-Si8-C11   107.6
C9-Si8-C10   110.5
C9-Si8-C11   110.5
C10-Si8-C11  111.6

CCS(=O)(=O)NCBr

bond    length (Å)
C1-C2   1.517
C2-S3   1.771
S3=O4   1.426
S3=O5   1.426
S3-N6   1.646
N6-C7   1.409
C7-Br8  1.991

angle      value (degrees)
C1-C2-S3   113.0
C2-S3-O4   108.2
C2-S3-O5   107.5
C2-S3-N6   106.9
O4-S3-O5   122.4
O4-S3-N6   104.9
O5-S3-N6   106.0
S3-N6-C7   122.2
N6-C7-Br8  114.7